Geometry, calculated (gas phase, Å, at the energy minimum)

COC(=O)N1CCO[C@@H](Cl)C1, C6H10ClNO3

Rotational constants (GHz): 1.682, 0.637, 0.553

21
C6H10ClNO3
C 0.691 1.152 2.079
H 3.153 -0.317 0.562
H -2.136 0.336 -3.028
H 2.202 1.033 -0.099
C -1.199 -0.183 -0.640
O -0.807 -0.706 -1.820
O 1.933 0.572 1.893
N -0.192 -0.201 0.272
H -0.485 -0.594 2.304
H -1.377 -1.134 -3.699
H -2.691 -1.259 -2.496
H -1.394 0.784 1.637
H 1.171 -1.739 0.653
Cl 0.579 2.751 1.234
H 1.248 -1.041 -0.975
C -1.828 -0.685 -2.821
H 0.605 1.380 3.136
C 1.109 -0.811 0.075
C 2.174 0.156 0.548
C -0.446 0.258 1.615
O -2.310 0.249 -0.432

CCc1c[nH]c2cc(C=O)ccc12, C11H11NO

Rotational constants (GHz): 2.390, 0.430, 0.366

24
C11H11NO
N 0.541 -1.315 -1.441
C 0.829 -0.059 -0.970
H -3.329 -2.623 2.074
H 1.062 3.290 0.890
C -1.880 -1.183 1.366
H -0.822 -2.857 -0.879
C 0.977 2.338 0.383
H -3.061 -2.677 0.335
H -2.625 -0.388 1.274
C 1.811 2.083 -0.723
H -0.575 1.600 1.670
O 3.528 3.017 -2.084
C 0.063 1.398 0.820
H 0.984 -1.761 -2.220
H 2.744 4.046 -0.543
H -1.425 -1.054 2.351
H -1.856 -3.347 1.436
C -0.456 -1.868 -0.666
H 2.403 0.713 -2.260
C -2.571 -2.537 1.298
C 1.749 0.879 -1.415
C -0.020 0.177 0.139
C -0.834 -0.991 0.316
C 2.764 3.122 -1.149

N=C(CCC(=O)O)OCc1ccc(N)cc1, C11H14N2O3

Rotational constants (GHz): 1.726, 0.191, 0.185

30
C11H14N2O3
H 3.580 4.374 -2.078
O -2.774 -4.449 1.848
H 0.962 -1.563 -1.556
C 0.676 2.950 -1.639
C -2.642 -3.129 2.082
C -0.994 -0.792 0.841
C 0.297 -0.800 -1.158
H -0.012 -1.011 2.702
H -0.558 -3.306 1.702
C 2.064 3.104 -1.629
N -1.922 -0.183 0.226
C 2.865 1.972 -1.465
C -1.214 -2.757 2.375
H 0.045 3.821 -1.761
H -3.715 -4.606 1.698
H 2.920 -0.147 -1.197
H -2.711 -0.056 0.850
H 2.068 5.050 -2.200
C 2.285 0.721 -1.318
O -3.578 -2.372 2.075
C 0.104 1.694 -1.490
H 3.943 2.077 -1.453
H -0.998 -3.113 3.384
C 0.900 0.560 -1.328
N 2.639 4.374 -1.722
O 0.153 -1.155 0.235
H -0.971 1.585 -1.486
C -0.983 -1.254 2.273
H -0.676 -0.866 -1.638
H -1.755 -0.725 2.828

N#C[C@@H](CO)C(F)F, C4H5F2NO

Rotational constants (GHz): 2.287, 1.822, 1.260

13
C4H5F2NO
H -0.213 -1.931 -0.079
O -0.652 -0.214 -1.853
H -1.429 0.135 0.550
H -0.367 1.694 -1.069
C -0.005 0.671 -0.957
H 1.078 0.662 -1.093
N 0.620 1.848 2.210
C -0.344 0.173 0.444
C 0.194 1.090 1.449
C 0.177 -1.239 0.662
H -0.419 0.028 -2.750
F 1.530 -1.248 0.592
F -0.172 -1.668 1.896

O=C(O)CN(CO)C(=O)O, C4H7NO5

Rotational constants (GHz): 1.823, 1.155, 0.860

17
C4H7NO5
C 0.892 -0.220 0.748
O 0.347 2.280 -0.033
O -0.893 -1.828 -0.806
H -1.562 -1.254 -0.416
H 1.286 -1.234 0.781
O -0.360 1.595 -2.056
H 1.664 0.468 1.081
C 0.060 -1.017 -1.440
N 0.485 0.084 -0.599
H -0.536 2.541 -2.092
C 0.163 1.388 -0.829
O 0.162 -0.202 2.986
O -1.429 -0.042 1.416
H 0.912 -1.666 -1.637
C -0.269 -0.138 1.720
H -0.621 -0.158 3.550
H -0.302 -0.598 -2.374

CC(=O)[C@H]1C[C@H](C(C)(C)CC(=O)O)C1, C11H18O3

Rotational constants (GHz): 1.025, 0.454, 0.373

32
C11H18O3
O -3.171 0.421 -0.161
H -0.633 0.092 0.899
H 1.403 2.305 0.758
H 1.938 1.470 -1.549
H -1.694 1.068 -1.950
H 1.694 -0.410 1.466
H 0.003 -1.092 -1.840
O -0.860 -2.553 1.603
H 2.229 -2.949 2.096
H 1.527 -4.378 1.357
H -0.277 2.509 1.275
H -1.518 2.774 -1.494
H -3.785 0.390 0.585
H -1.293 -1.587 -0.716
C 0.018 0.090 0.021
C -2.510 1.593 -0.061
C 1.375 -0.530 0.431
H 0.789 2.574 -2.290
C -0.030 1.474 -0.625
C 1.297 -3.497 1.959
H 0.661 0.844 -2.599
O -2.747 2.393 0.808
C 0.287 -2.654 1.223
H 0.897 -3.810 2.918
C -0.285 -1.188 -0.794
C 0.894 1.587 -1.836
C 0.389 2.513 0.414
C 0.805 -1.920 0.011
C -1.464 1.748 -1.130
H 1.497 -2.560 -0.536
H 0.377 3.516 -0.015
H 2.187 -0.233 -0.229